Conformers, computed (gas phase, atoms numbered as in the SMILES, hydrogens last, ±0.004 eV)

ON[C@H]1CC[C@@H]2CC[C@H]2CNC1

conformer: shape | energy above the lowest (eV)
- 1: H13-O1-N2-C3 -127°; O1-N2-C3-C4 72° | 0.000
- 2: H13-O1-N2-C3 -125°; O1-N2-C3-C4 -179° | 0.013
- 3: H13-O1-N2-C3 131°; O1-N2-C3-C4 165° | 0.019
- 4: H13-O1-N2-C3 -126°; O1-N2-C3-C4 77° | 0.021
- 5: H13-O1-N2-C3 -127°; O1-N2-C3-C4 -51° | 0.039

ON[C@H]1CC[C@@H]2CC[C@@H]2CNC1

- 1: H13-O1-N2-C3 129°; O1-N2-C3-C4 165° | 0.000
- 2: H13-O1-N2-C3 -126°; O1-N2-C3-C4 170° | 0.125
- 3: H13-O1-N2-C3 123°; O1-N2-C3-C4 59° | 0.125
- 4: H13-O1-N2-C3 124°; O1-N2-C3-C4 167° | 0.146
- 5: H13-O1-N2-C3 122°; O1-N2-C3-C4 -69° | 0.154